# Enthalpies of homolysis of OCC1CC2SCCC2CN1 (computed, gas phase, 298.15 K, ±2 kJ/mol)

bond: radicals formed, enthalpy of homolysis (kJ/mol)
C-C: [CH2]O + [CH]1CC2SCCC2CN1, 342.7
C-H: OCC1C[C]2SCCC2CN1 + [H], 375.3
C-H: OCC1CC2S[CH]CC2CN1 + [H], 382.4
C-H: OC[C]1CC2SCCC2CN1 + [H], 383.0
C-H: OCC1CC2SCCC2[CH]N1 + [H], 389.9
C-H: O[CH]C1CC2SCCC2CN1 + [H], 394.0
N-H: OCC1CC2SCCC2C[N]1 + [H], 394.3
C-O: [OH] + [CH2]C1CC2SCCC2CN1, 401.7
C-H: OCC1CC2SCC[C]2CN1 + [H], 407.2
C-H: OCC1[CH]C2SCCC2CN1 + [H], 411.9
C-H: OCC1CC2SC[CH]C2CN1 + [H], 413.0
O-H: [O]CC1CC2SCCC2CN1 + [H], 440.8